Computed bond lengths and angles (isolated molecules, atoms numbered as in the SMILES, hydrogens last):

**CN(C)C(=O)CO**

{"bond": "C1-N2", "length_angstrom": 1.448}
{"bond": "N2-C3", "length_angstrom": 1.446}
{"bond": "N2-C4", "length_angstrom": 1.350}
{"bond": "C4=O5", "length_angstrom": 1.226}
{"bond": "C4-C6", "length_angstrom": 1.526}
{"bond": "C6-O7", "length_angstrom": 1.396}

{"angle": "C1-N2-C3", "value_degrees": 116.1}
{"angle": "C1-N2-C4", "value_degrees": 119.8}
{"angle": "C3-N2-C4", "value_degrees": 124.0}
{"angle": "N2-C4-O5", "value_degrees": 123.2}
{"angle": "N2-C4-C6", "value_degrees": 118.5}
{"angle": "O5-C4-C6", "value_degrees": 118.2}
{"angle": "C4-C6-O7", "value_degrees": 109.3}

**COCN(C=O)CSC**

{"bond": "C1-O2", "length_angstrom": 1.418}
{"bond": "O2-C3", "length_angstrom": 1.400}
{"bond": "C3-N4", "length_angstrom": 1.447}
{"bond": "N4-C5", "length_angstrom": 1.363}
{"bond": "C5=O6", "length_angstrom": 1.213}
{"bond": "N4-C7", "length_angstrom": 1.441}
{"bond": "C7-S8", "length_angstrom": 1.810}
{"bond": "S8-C9", "length_angstrom": 1.800}

{"angle": "C1-O2-C3", "value_degrees": 112.4}
{"angle": "O2-C3-N4", "value_degrees": 112.2}
{"angle": "C3-N4-C5", "value_degrees": 120.9}
{"angle": "C3-N4-C7", "value_degrees": 118.1}
{"angle": "C5-N4-C7", "value_degrees": 121.0}
{"angle": "N4-C5-O6", "value_degrees": 125.4}
{"angle": "N4-C7-S8", "value_degrees": 114.4}
{"angle": "C7-S8-C9", "value_degrees": 98.6}

**Nc1nc[nH]c1CCC(=O)N1CCCC[C@@H]2CCCCC[C@@H]21**

{"bond": "N1-C2", "length_angstrom": 1.411}
{"bond": "C2:N3", "length_angstrom": 1.372}
{"bond": "N3:C4", "length_angstrom": 1.318}
{"bond": "C4:N5", "length_angstrom": 1.350}
{"bond": "N5:C6", "length_angstrom": 1.378}
{"bond": "C6-C7", "length_angstrom": 1.489}
{"bond": "C7-C8", "length_angstrom": 1.530}
{"bond": "C8-C9", "length_angstrom": 1.521}
{"bond": "C9=O10", "length_angstrom": 1.232}
{"bond": "C9-N11", "length_angstrom": 1.357}
{"bond": "N11-C12", "length_angstrom": 1.456}
{"bond": "C12-C13", "length_angstrom": 1.523}
{"bond": "C13-C14", "length_angstrom": 1.522}
{"bond": "C14-C15", "length_angstrom": 1.529}
{"bond": "C15-C16", "length_angstrom": 1.539}
{"bond": "C16-C17", "length_angstrom": 1.537}
{"bond": "C17-C18", "length_angstrom": 1.529}
{"bond": "C18-C19", "length_angstrom": 1.523}
{"bond": "C19-C20", "length_angstrom": 1.525}
{"bond": "C20-C21", "length_angstrom": 1.530}
{"bond": "C21-C22", "length_angstrom": 1.527}
{"bond": "C6:C2", "length_angstrom": 1.372}
{"bond": "C22-N11", "length_angstrom": 1.468}
{"bond": "C22-C16", "length_angstrom": 1.546}

{"angle": "N1-C2-N3", "value_degrees": 121.9}
{"angle": "N1-C2-C6", "value_degrees": 127.0}
{"angle": "N3-C2-C6", "value_degrees": 111.0}
{"angle": "C2-N3-C4", "value_degrees": 104.9}
{"angle": "N3-C4-N5", "value_degrees": 111.9}
{"angle": "C4-N5-C6", "value_degrees": 107.6}
{"angle": "N5-C6-C7", "value_degrees": 124.1}
{"angle": "N5-C6-C2", "value_degrees": 104.5}
{"angle": "C7-C6-C2", "value_degrees": 131.3}
{"angle": "C6-C7-C8", "value_degrees": 114.2}
{"angle": "C7-C8-C9", "value_degrees": 113.1}
{"angle": "C8-C9-O10", "value_degrees": 120.9}
{"angle": "C8-C9-N11", "value_degrees": 117.5}
{"angle": "O10-C9-N11", "value_degrees": 121.6}

**Nc1nc[nH]c1CCC(=O)N1CCCC[C@@H]2CCCCC[C@H]21**

{"bond": "N1-C2", "length_angstrom": 1.391}
{"bond": "C2:N3", "length_angstrom": 1.374}
{"bond": "N3:C4", "length_angstrom": 1.315}
{"bond": "C4:N5", "length_angstrom": 1.354}
{"bond": "N5:C6", "length_angstrom": 1.389}
{"bond": "C6-C7", "length_angstrom": 1.488}
{"bond": "C7-C8", "length_angstrom": 1.533}
{"bond": "C8-C9", "length_angstrom": 1.522}
{"bond": "C9=O10", "length_angstrom": 1.231}
{"bond": "C9-N11", "length_angstrom": 1.356}
{"bond": "N11-C12", "length_angstrom": 1.463}
{"bond": "C12-C13", "length_angstrom": 1.522}
{"bond": "C13-C14", "length_angstrom": 1.523}
{"bond": "C14-C15", "length_angstrom": 1.529}
{"bond": "C15-C16", "length_angstrom": 1.532}
{"bond": "C16-C17", "length_angstrom": 1.534}
{"bond": "C17-C18", "length_angstrom": 1.532}
{"bond": "C18-C19", "length_angstrom": 1.530}
{"bond": "C19-C20", "length_angstrom": 1.528}
{"bond": "C20-C21", "length_angstrom": 1.527}
{"bond": "C21-C22", "length_angstrom": 1.535}
{"bond": "C6:C2", "length_angstrom": 1.374}
{"bond": "C22-N11", "length_angstrom": 1.459}
{"bond": "C22-C16", "length_angstrom": 1.549}

{"angle": "N1-C2-N3", "value_degrees": 121.2}
{"angle": "N1-C2-C6", "value_degrees": 127.7}
{"angle": "N3-C2-C6", "value_degrees": 111.0}
{"angle": "C2-N3-C4", "value_degrees": 105.3}
{"angle": "N3-C4-N5", "value_degrees": 111.8}
{"angle": "C4-N5-C6", "value_degrees": 107.7}
{"angle": "N5-C6-C7", "value_degrees": 124.0}
{"angle": "N5-C6-C2", "value_degrees": 104.2}
{"angle": "C7-C6-C2", "value_degrees": 131.8}
{"angle": "C6-C7-C8", "value_degrees": 112.2}
{"angle": "C7-C8-C9", "value_degrees": 109.2}
{"angle": "C8-C9-O10", "value_degrees": 118.4}
{"angle": "C8-C9-N11", "value_degrees": 120.9}
{"angle": "O10-C9-N11", "value_degrees": 120.7}